## Computed conformers (gas phase, atoms numbered as in the SMILES, hydrogens last, ±0.4 kJ/mol)

### C=Cc1cnc(C(=O)c2ncsc2OC(F)(F)F)cn1

conformer,shape,energy above the lowest (kJ/mol)
1,C1-C2-C3-C4 -180°; N5-C6-C7-O8 -151°; C6-C7-C9-N10 36°; S12-C13-O14-C15 73°; C13-O14-C15-F16 172°,0.00
2,C1-C2-C3-C4 -179°; N5-C6-C7-O8 -152°; C6-C7-C9-N10 40°; S12-C13-O14-C15 -93°; C13-O14-C15-F16 63°,0.12
3,C1-C2-C3-C4 -180°; N5-C6-C7-O8 -155°; C6-C7-C9-N10 45°; S12-C13-O14-C15 -94°; C13-O14-C15-F16 -179°,0.17
4,C1-C2-C3-C4 -179°; N5-C6-C7-O8 162°; C6-C7-C9-N10 143°; S12-C13-O14-C15 -51°; C13-O14-C15-F16 73°,1.28

### FC(F)(F)c1ccc(/C=N/C2CC2)cc1

conformer,shape,energy above the lowest (kJ/mol)
1,F1-C2-C5-C6 114°; C7-C8-C9-N10 180°; C9-N10-C11-C12 146°,0.00
2,F1-C2-C5-C6 -32°; C7-C8-C9-N10 180°; C9-N10-C11-C12 -35°,14.38

### FC(F)(F)c1ccc(/C=N\C2CC2)cc1

conformer,shape,energy above the lowest (kJ/mol)
1,F1-C2-C5-C6 128°; C7-C8-C9-N10 138°; C9-N10-C11-C12 135°,0.00
2,F1-C2-C5-C6 8°; C7-C8-C9-N10 -45°; C9-N10-C11-C12 -158°,0.07
3,F1-C2-C5-C6 95°; C7-C8-C9-N10 149°; C9-N10-C11-C12 -57°,15.18
4,F1-C2-C5-C6 -102°; C7-C8-C9-N10 35°; C9-N10-C11-C12 126°,15.27

### CCc1cc2ccc(SC)cc2o1

conformer,shape,energy above the lowest (kJ/mol)
1,C1-C2-C3-C4 116°; C7-C8-S9-C10 179°,0.00
2,C1-C2-C3-C4 116°; C7-C8-S9-C10 66°,2.91
3,C1-C2-C3-C4 116°; C7-C8-S9-C10 -70°,2.93
4,C1-C2-C3-C4 116°; C7-C8-S9-C10 -105°,3.33
5,C1-C2-C3-C4 116°; C7-C8-S9-C10 127°,3.67

### C=Cc1cc(C(C)(C)C)ccn1

conformer,shape,energy above the lowest (kJ/mol)
1,C1-C2-C3-C4 180°; C4-C5-C6-C7 -180°,0.00
2,C1-C2-C3-C4 -180°; C4-C5-C6-C7 0°,0.19
3,C1-C2-C3-C4 -13°; C4-C5-C6-C7 179°,3.31

### O=C[C@@H](O)[C@@H](O)[N+](=O)[O-]

conformer,shape,energy above the lowest (kJ/mol)
1,O1-C2-C3-O4 4°; C2-C3-O4-H12 0°; C2-C3-C5-O6 -177°; C3-C5-O6-H14 51°; C3-C5-N7-O8 68°; hydrogen bond O4-H···O1 2.02 Å,0.00
2,O1-C2-C3-O4 175°; C2-C3-O4-H12 -177°; C2-C3-C5-O6 174°; C3-C5-O6-H14 149°; C3-C5-N7-O8 45°; hydrogen bond O6-H···O9 2.03 Å,9.85
3,O1-C2-C3-O4 1°; C2-C3-O4-H12 0°; C2-C3-C5-O6 62°; C3-C5-O6-H14 77°; C3-C5-N7-O8 -81°; hydrogen bond O4-H···O1 2.03 Å,10.57
4,O1-C2-C3-O4 -1°; C2-C3-O4-H12 9°; C2-C3-C5-O6 -52°; C3-C5-O6-H14 107°; C3-C5-N7-O8 67°; hydrogen bond O4-H···O1 2.06 Å; hydrogen bond O6-H···O9 1.97 Å,13.18
5,O1-C2-C3-O4 163°; C2-C3-O4-H12 -77°; C2-C3-C5-O6 173°; C3-C5-O6-H14 60°; C3-C5-N7-O8 65°,17.48